# Isomers, computed (isolated molecules, 298.15 K, machine-learned potential, ±0.2 kcal/mol)

## C4H3ClN2O4

isomer: ΔH relative to the lowest isomer listed (kcal/mol)
O=C1NC(=O)[C@H]([N+](=O)[O-])[C@H]1Cl: 0.0
O=C1NC(=O)[C@@H](Cl)[C@H]1[N+](=O)[O-]: 1.5

## C7H6N2O2

N#CC/C(=N/O)c1ccco1: 0.0
N#CC/C(=N\O)c1ccco1: 1.6

## C8H14

C=CC/C=C/CCC: 0.0
C=CC/C=C\CCC: 1.1